**Calculated electron affinities of radicals (gas phase, 298.15 K, ±2 kJ/mol)**

| radical | anion | electron affinity (kJ/mol) |
| --- | --- | --- |
| [C]#Cc1cncc(-c2ccccc2)c1 | [C-]#Cc1cncc(-c2ccccc2)c1 | 334 |
| [C]#Cc1cncc(C#N)c1 | [C-]#Cc1cncc(C#N)c1 | 375 |
| [C]#Cc1cncc(C(=O)O)c1 | [C-]#Cc1cncc(C(=O)O)c1 | 352 |
| C#Cc1cncc(C([O])=O)c1 | C#Cc1cncc(C(=O)[O-])c1 | 386 |